## Reaction thermochemistry, calculated (gas phase, 298.15 K, from a machine-learned potential, ±1 kcal/mol)

| reaction | heat of reaction (kcal/mol) |
| --- | --- |
| Cc1ccc2nc(Br)[nH]c2c1 + ClCl ⇌ Cc1cc2[nH]c(Br)nc2cc1Cl + Cl | -29.4 |
| Cc1ccc2nc(Br)[nH]c2c1 + Cl ⇌ Cc1ccc2nc(Cl)[nH]c2c1 + Br | 0.7 |
| O=C(Cc1ccncn1)c1ccncc1COC1([N+](=O)[O-])CCC1 + O ⇌ O=[N+]([O-])C1(OCc2cnccc2C(O)(O)Cc2ccncn2)CCC1 | -7.0 |
| O=C(Cc1ccncn1)c1ccncc1COC1([N+](=O)[O-])CCC1 + [H][H] ⇌ CCC(C)(OCc1cnccc1C(=O)Cc1ccncn1)[N+](=O)[O-] | -32.6 |
| CC(C)c1ccc2nc(-c3ccccc3)[nH]c2c1 + O[N+](=O)[O-] ⇌ CC(C)c1ccc2nc(-c3ccccc3)[nH]c2c1[N+](=O)[O-] + O | -30.0 |
| CC(C)c1ccc2nc(-c3ccccc3)[nH]c2c1 + ClCl ⇌ CC(CCl)c1ccc2nc(-c3ccccc3)[nH]c2c1 + Cl | -29.1 |